# Conformers, calculated (isolated molecules, atoms numbered as in the SMILES, hydrogens last, from a machine-learned potential, ±0.4 kJ/mol)

## NS(=O)(=O)CC(=O)Nc1ccn(C(F)F)c1

{"conformer": "1", "shape": "H17-N1-S2-O3 -134°; N1-S2-C5-C6 55°; S2-C5-C6-O7 -135°; C5-C6-N8-C9 -179°; C6-N8-C9-C10 177°; hydrogen bond N8-H···O3 2.04 Å", "energy_above_the_lowest_kj_per_mol": 0.0}
{"conformer": "2", "shape": "H17-N1-S2-O3 46°; N1-S2-C5-C6 -52°; S2-C5-C6-O7 128°; C5-C6-N8-C9 178°; C6-N8-C9-C10 -176°; hydrogen bond N8-H···O4 2.07 Å", "energy_above_the_lowest_kj_per_mol": 0.4}
{"conformer": "3", "shape": "H17-N1-S2-O3 -165°; N1-S2-C5-C6 62°; S2-C5-C6-O7 -68°; C5-C6-N8-C9 -176°; C6-N8-C9-C10 178°; hydrogen bond N1-H···O7 2.25 Å", "energy_above_the_lowest_kj_per_mol": 3.2}
{"conformer": "4", "shape": "H17-N1-S2-O3 3°; N1-S2-C5-C6 -179°; S2-C5-C6-O7 -141°; C5-C6-N8-C9 179°; C6-N8-C9-C10 177°; hydrogen bond N8-H···O3 2.06 Å", "energy_above_the_lowest_kj_per_mol": 3.7}
{"conformer": "5", "shape": "H17-N1-S2-O3 4°; N1-S2-C5-C6 -55°; S2-C5-C6-O7 134°; C5-C6-N8-C9 -180°; C6-N8-C9-C10 -177°; hydrogen bond N8-H···O3 2.05 Å", "energy_above_the_lowest_kj_per_mol": 7.0}

## NS(=O)(=O)CC(=O)Nc1nnn[nH]1

{"conformer": "1", "shape": "H14-N1-S2-O3 138°; N1-S2-C5-C6 -56°; S2-C5-C6-O7 136°; C5-C6-N8-C9 179°; C6-N8-C9-N10 -176°; hydrogen bond N8-H···O3 2.03 Å; hydrogen bond N13-H···O7 2.14 Å", "energy_above_the_lowest_kj_per_mol": 0.0}
{"conformer": "2", "shape": "H14-N1-S2-O3 2°; N1-S2-C5-C6 -179°; S2-C5-C6-O7 -136°; C5-C6-N8-C9 179°; C6-N8-C9-N10 179°; hydrogen bond N8-H···O3 2.06 Å; hydrogen bond N13-H···O7 2.14 Å", "energy_above_the_lowest_kj_per_mol": 3.6}
{"conformer": "3", "shape": "H14-N1-S2-O3 140°; N1-S2-C5-C6 -68°; S2-C5-C6-O7 -121°; C5-C6-N8-C9 -178°; C6-N8-C9-N10 176°; hydrogen bond N13-H···O7 2.15 Å", "energy_above_the_lowest_kj_per_mol": 7.2}

## NS(=O)(=O)CC(=O)c1ncsn1

{"conformer": "1", "shape": "H13-N1-S2-O3 -173°; N1-S2-C5-C6 65°; S2-C5-C6-O7 -77°; C5-C6-C8-N9 -169°", "energy_above_the_lowest_kj_per_mol": 0.0}
{"conformer": "2", "shape": "H13-N1-S2-O3 175°; N1-S2-C5-C6 -65°; S2-C5-C6-O7 79°; C5-C6-C8-N9 -12°", "energy_above_the_lowest_kj_per_mol": 1.8}
{"conformer": "3", "shape": "H13-N1-S2-O3 139°; N1-S2-C5-C6 69°; S2-C5-C6-O7 -90°; C5-C6-C8-N9 -164°", "energy_above_the_lowest_kj_per_mol": 4.5}
{"conformer": "4", "shape": "H13-N1-S2-O3 -3°; N1-S2-C5-C6 -68°; S2-C5-C6-O7 94°; C5-C6-C8-N9 -20°", "energy_above_the_lowest_kj_per_mol": 5.8}
{"conformer": "5", "shape": "H13-N1-S2-O3 170°; N1-S2-C5-C6 -103°; S2-C5-C6-O7 -115°; C5-C6-C8-N9 3°; hydrogen bond N1-H···N9 2.19 Å", "energy_above_the_lowest_kj_per_mol": 9.2}

## NS(=O)(=O)C[C@H](/C=N/c1ccc(F)cc1CCO)c1nncs1

{"conformer": "1", "shape": "H24-N1-S2-O3 -126°; N1-S2-C5-C6 -52°; S2-C5-C6-C7 -58°; C5-C6-C7-N8 134°; C7-N8-C9-C10 -80°; hydrogen bond N1-H···O18 1.96 Å", "energy_above_the_lowest_kj_per_mol": 0.0}
{"conformer": "2", "shape": "H24-N1-S2-O3 141°; N1-S2-C5-C6 159°; S2-C5-C6-C7 -87°; C5-C6-C7-N8 -13°; C7-N8-C9-C10 66°; hydrogen bond N1-H···O18 2.05 Å; hydrogen bond O18-H···O4 2.07 Å", "energy_above_the_lowest_kj_per_mol": 1.8}
{"conformer": "3", "shape": "H24-N1-S2-O3 141°; N1-S2-C5-C6 -68°; S2-C5-C6-C7 -70°; C5-C6-C7-N8 -56°; C7-N8-C9-C10 -46°; hydrogen bond O18-H···N8 1.97 Å", "energy_above_the_lowest_kj_per_mol": 10.4}
{"conformer": "4", "shape": "H24-N1-S2-O3 153°; N1-S2-C5-C6 44°; S2-C5-C6-C7 175°; C5-C6-C7-N8 -9°; C7-N8-C9-C10 -47°", "energy_above_the_lowest_kj_per_mol": 14.2}
{"conformer": "5", "shape": "H24-N1-S2-O3 8°; N1-S2-C5-C6 67°; S2-C5-C6-C7 -74°; C5-C6-C7-N8 135°; C7-N8-C9-C10 44°", "energy_above_the_lowest_kj_per_mol": 15.5}

## NS(=O)(=O)C[C@H]1CC[C@H]2CCCCNC[C@H]2C1

{"conformer": "1", "shape": "H18-N1-S2-O3 -126°; N1-S2-C5-C6 -63°; S2-C5-C6-C7 158°; C5 on C6 equatorial; C10 on C9 axial; C15 on C16 equatorial", "energy_above_the_lowest_kj_per_mol": 0.0}
{"conformer": "2", "shape": "H18-N1-S2-O3 -4°; N1-S2-C5-C6 63°; S2-C5-C6-C7 80°; C5 on C6 equatorial; C10 on C9 axial; C15 on C16 equatorial", "energy_above_the_lowest_kj_per_mol": 0.5}
{"conformer": "3", "shape": "H18-N1-S2-O3 -2°; N1-S2-C5-C6 178°; S2-C5-C6-C7 -67°; C5 on C6 equatorial; C10 on C9 axial; C15 on C16 equatorial", "energy_above_the_lowest_kj_per_mol": 7.3}
{"conformer": "4", "shape": "H18-N1-S2-O3 5°; N1-S2-C5-C6 171°; S2-C5-C6-C7 68°; C5 on C6 equatorial; C10 on C9 axial; C15 on C16 equatorial", "energy_above_the_lowest_kj_per_mol": 7.4}
{"conformer": "5", "shape": "H18-N1-S2-O3 1°; N1-S2-C5-C6 -172°; S2-C5-C6-C7 168°; C5 on C6 equatorial; C10 on C9 axial; C15 on C16 equatorial", "energy_above_the_lowest_kj_per_mol": 7.4}